**Computed reaction enthalpies from bond strengths (gas phase, 298.15 K, bond dissociation enthalpies in kJ/mol, ±3 kJ/mol)**

C#CCCc1cccc(C(C)C)c1 + hydrogen peroxide (OO) → hydroxyacetylene (C#CO) + CC(C)c1cccc(CCO)c1; broken C-C in C#CCCc1cccc(C(C)C)c1 526, O-O in hydrogen peroxide (OO) 210; formed C-O in hydroxyacetylene (C#CO) 512, C-O in CC(C)c1cccc(CCO)c1 401; ΔH 736 - 913 = -177 kJ/mol